Electron affinities of radicals (calculated, isolated molecules, 298.15 K, ±0.02 eV)

radical	anion	electron affinity (eV)
OC1[N]CC2CCCC21	OC1[N-]CC2CCCC21	1.293
[O]CCCCCCC=O	O=CCCCCCC[O-]	2.020
[O]C1NCC2CCCC21	[O-]C1NCC2CCCC21	2.093
O=C[CH]CCCCCO	O=C[CH-]CCCCCO	2.249
CSCNC(=O)OCC[O]	CSCNC(=O)OCC[O-]	2.344
CSC[N]C(=O)OCCO	CSC[N-]C(=O)OCCO	3.305